## Bond lengths and angles (calculated, isolated molecules, atoms numbered as in the SMILES, hydrogens last)

### COc1cc(/C=C\c2cnns2)cc2ccnnc12

bond     length (Å)
C1-O2    1.417
O2-C3    1.340
C3:C4    1.374
C4:C5    1.423
C5-C6    1.475
C6=C7    1.342
C7-C8    1.455
C8:C9    1.378
C9:N10   1.359
N10:N11  1.287
N11:S12  1.684
C5:C13   1.370
C13:C14  1.417
C14:C15  1.403
C15:C16  1.370
C16:N17  1.357
N17:N18  1.304
N18:C19  1.357
C19:C3   1.437
S12:C8   1.703
C19:C14  1.411
C1-H20   1.084
C1-H21   1.091
C1-H22   1.091
C4-H23   1.079
C6-H24   1.084
C7-H25   1.083
C9-H26   1.078
C13-H27  1.082
C15-H28  1.081
C16-H29  1.080

angle      value (degrees)
C1-O2-C3   116.9
O2-C3-C4   124.9
O2-C3-C19  115.8
C4-C3-C19  119.3
C3-C4-C5   121.0
C4-C5-C6   118.4
C4-C5-C13  120.6
C6-C5-C13  121.0
C5-C6-C7   126.2
C6-C7-C8   128.7
C7-C8-C9   123.9
C7-C8-S12  129.9
C9-C8-S12  106.1
C8-C9-N10  115.4

### C=CC/C=N\C(=O)C[C@@H]1CO1

bond     length (Å)
C1=C2    1.332
C2-C3    1.502
C3-C4    1.504
C4=N5    1.270
N5-C6    1.401
C6=O7    1.208
C6-C8    1.516
C8-C9    1.500
C9-C10   1.460
C10-O11  1.432
O11-C9   1.435
C1-H12   1.080
C1-H13   1.082
C2-H14   1.083
C3-H15   1.093
C3-H16   1.089
C4-H17   1.089
C8-H18   1.088
C8-H19   1.093
C9-H20   1.083
C10-H21  1.082
C10-H22  1.082

angle       value (degrees)
C1-C2-C3    123.7
C2-C3-C4    110.4
C3-C4-N5    127.9
C4-N5-C6    121.8
N5-C6-O7    122.9
N5-C6-C8    114.1
O7-C6-C8    122.6
C6-C8-C9    113.0
C8-C9-C10   121.2
C8-C9-O11   114.9
C10-C9-O11  59.3
C9-C10-O11  59.5
C10-O11-C9  61.2